Isomers (calculated, isolated molecules, 298.15 K, ±1 kJ/mol)

**C10H7BrN2O**

isomer                               relative enthalpy (kJ/mol)
N#Cc1ccc([C@@H]2NC(=O)[C@H]2Br)cc1   0.0
N#Cc1ccc([C@@H]2NC(=O)[C@@H]2Br)cc1  2.1

**C6H9NO4**

isomer                         relative enthalpy (kJ/mol)
CO[C@@H]1COC(=O)[C@H]1C(N)=O   0.0
CO[C@@H]1COC(=O)[C@@H]1C(N)=O  4.5

**C12H14O**

isomer                      relative enthalpy (kJ/mol)
C=C/C=C/[C@@H](O)Cc1ccccc1  0.0
C=C/C=C\[C@@H](O)Cc1ccccc1  5.4

**C9H8N4O5S**

isomer                                   relative enthalpy (kJ/mol)
N#C[C@@]1(C=O)COCO[C@H]1COC(=O)c1nnsn1   0.0
N#C[C@@]1(C=O)COCO[C@@H]1COC(=O)c1nnsn1  0.9